# Reaction thermochemistry (calculated, gas phase, 298.15 K, ±3 kJ/mol)

reaction: type, reaction enthalpy (kJ/mol), Gibbs energy of reaction (kJ/mol), log10 K
NCC1CCCCCC1 + C (methane) = CC1CCCCCC1 + CN (methylamine): exchange of groups with methane, 19, 11, -1.9
NCC1CCCCCC1 + ClCl (chlorine) = NCC1CCCCCC1Cl + Cl (hydrogen chloride): chlorination of a saturated carbon, -138, -135, 23.6
NCC1CCCCCC1 + ClCl (chlorine) = NCC1CCCCC(Cl)C1 + Cl (hydrogen chloride): chlorination of a saturated carbon, -137, -134, 23.6
NCC1CCCCCN1 + ClCl (chlorine) = NCC1CCCC(Cl)CN1 + Cl (hydrogen chloride): chlorination of a saturated carbon, -138, -135, 23.6
NCC1CCCCCN1 + C (methane) = CC1CCCCCN1 + CN (methylamine): exchange of groups with methane, 22, 14, -2.4
NCC1CCCCCN1 + ClCl (chlorine) = NC(Cl)C1CCCCCN1 + Cl (hydrogen chloride): chlorination of a saturated carbon, -156, -152, 26.7